## Tautomeric equilibria (calculated, gas phase, 298.15 K, ±0.5 kcal/mol)

tautomer A,tautomer B,ΔH (A to B) (kcal/mol),ΔG (A to B) (kcal/mol)
CN(C)C(=N)C(O)NCF,CN(C)C(N)C(=O)NCF,-13.5,-12.9
CN(C)C(N)C(O)=NCF,CN(C)C(N)C(=O)NCF,-12.4,-12.8
CN(C)C(N)=C(O)NCF,CN(C)C(N)C(=O)NCF,-24.2,-23.8
CN(C)C(N)=C(O)NCN,CN(C)C(N)C(=O)NCN,-25.4,-25.3
CN(C)C(=N)C(O)NCN,CN(C)C(N)C(=O)NCN,-16.3,-15.7
CN(C)C(N)C(O)=NCN,CN(C)C(N)C(=O)NCN,-13.3,-13.3